Bond dissociation enthalpies (calculated, gas phase, 298.15 K, from a machine-learned potential, ±0.6 kcal/mol)

**CN(C)C1CCc2n[nH]c(C(F)F)c21**

bond  radicals formed                                       bond dissociation enthalpy (kcal/mol)
C-C   CN(C)C1CCc2n[nH][c]c21 + F[CH]F                       111.2
C-F   CN(C)C1CCc2n[nH]c([CH]F)c21 + fluorine atom, [F]      107.1
N-H   CN(C)C1CCC2=N[N]C(C(F)F)=C21 + hydrogen atom, [H]     105.6
C-H   CN(C)C1[CH]Cc2n[nH]c(C(F)F)c21 + hydrogen atom, [H]   97.1
C-H   CN(C)C1CCc2n[nH]c([C](F)F)c21 + hydrogen atom, [H]    95.2
C-H   [CH2]N(C)C1CCc2n[nH]c(C(F)F)c21 + hydrogen atom, [H]  92.0
C-H   CN(C)C1C[CH]c2n[nH]c(C(F)F)c21 + hydrogen atom, [H]   89.5
C-H   CN(C)[C]1CCc2n[nH]c(C(F)F)c21 + hydrogen atom, [H]    83.5
C-N   methyl radical, [CH3] + C[N]C1CCc2n[nH]c(C(F)F)c21    78.4
C-N   C[N]C + FC(F)c1[nH]nc2c1[CH]CC2                       69.0

**CN(C)C1CCc2nc3c(nc21)CC3**

bond  radicals formed                                    bond dissociation enthalpy (kcal/mol)
C-H   CN(C)C1[CH]Cc2nc3c(nc21)CC3 + hydrogen atom, [H]   97.2
C-H   [CH2]N(C)C1CCc2nc3c(nc21)CC3 + hydrogen atom, [H]  92.6
C-H   CN(C)C1CCc2nc3c(nc21)[CH]C3 + hydrogen atom, [H]   92.3
C-H   CN(C)C1CCc2nc3c(nc21)C[CH]3 + hydrogen atom, [H]   92.3
C-H   CN(C)C1C[CH]c2nc3c(nc21)CC3 + hydrogen atom, [H]   85.9
C-N   methyl radical, [CH3] + C[N]C1CCc2nc3c(nc21)CC3    76.7
C-H   CN(C)[C]1CCc2nc3c(nc21)CC3 + hydrogen atom, [H]    75.4
C-N   C[N]C + [CH]1CCc2nc3c(nc21)CC3                     64.6